Isomers, computed (gas phase, 298.15 K)

**C7H12OS2 (±0.2 kcal/mol)**

| isomer | relative enthalpy (kcal/mol) |
| --- | --- |
| CO[C@]12CCC[C@@H]1SCS2 | 7.4 |
| CO[C@]12CCC[C@H]1SCS2 | 0.0 |

**C8H16O2 (±0.2 kcal/mol)**

| isomer | relative enthalpy (kcal/mol) |
| --- | --- |
| COC[C@H](O)/C=C\C(C)C | 1.2 |
| COC[C@H](O)/C=C/C(C)C | 0.0 |

**C10H9N3O (±0.6 kcal/mol)**

| isomer | relative enthalpy (kcal/mol) |
| --- | --- |
| N#Cc1ccc(N2C[C@H]2C(N)=O)cc1 | 4.8 |
| N#Cc1ccc([C@H]2CN2C(N)=O)cc1 | 0.0 |